**Computed reaction enthalpies from bond strengths (isolated molecules, 298.15 K, bond dissociation enthalpies in kJ/mol, ±2 kJ/mol)**

COCN=CCC(N)=O + C (methane) → COC (dimethyl ether) + CN=CCC(N)=O: ΔH 35 kJ/mol
  broken: O-C in COCN=CCC(N)=O 320, C-H in C (methane) 438
  formed: O-C in COC (dimethyl ether) 349, C-H in CN=CCC(N)=O 374

COCN=CCCN + O (water) → COO (methyl hydroperoxide) + CN=CCCN: ΔH 259 kJ/mol
  broken: O-C in COCN=CCCN 321, O-H in O (water) 496
  formed: O-O in COO (methyl hydroperoxide) 184, C-H in CN=CCCN 374